## Reaction enthalpies from bond strengths (calculated, gas phase, 298.15 K, bond dissociation enthalpies in kJ/mol, from a machine-learned potential, ±2 kJ/mol)

O=CCC(=O)OP(=O)(O)O + Cl → O=CCC(=O)Cl + O=P(O)(O)O; broken C-O in O=CCC(=O)OP(=O)(O)O 425, Cl-H in Cl 431; formed C-Cl in O=CCC(=O)Cl 348, O-H in O=P(O)(O)O 480; ΔH 856 - 828 = 28 kJ/mol